Computed positions (Å), relaxed positions (Å), forces (kcal/mol/Å, ±0.2) and work on the way back, half of force times distance (kcal/mol), a distorted molecule. Atoms in the order of the SMILES, hydrogens last

## O=C(CCC(=O)C(F)F)OC(F)(F)F

19
positions, relaxed positions, forces, work
O 0.999 -1.312 0.351 0.999 -1.312 0.351 210.7 -16.5 106.3 0.0
C 0.017 -1.254 -0.132 -0.068 -1.249 -0.174 -246.5 31.2 -131.5 13.3
C -0.559 -0.166 -1.091 -0.559 -0.166 -1.091 18.8 -9.2 12.2 0.0
C 0.295 1.079 -0.969 0.295 1.079 -0.969 -2.5 1.6 -2.5 0.0
C 0.129 1.723 0.381 0.129 1.723 0.381 -0.1 0.7 -0.4 0.0
O -0.606 1.304 1.241 -0.606 1.304 1.241 0.5 -0.1 0.6 0.0
C 0.928 2.999 0.639 0.928 2.999 0.639 -0.7 0.9 0.2 0.0
F 2.233 2.790 0.355 2.233 2.790 0.355 0.4 -0.2 -0.1 0.0
F 0.476 3.965 -0.202 0.476 3.965 -0.202 0.2 -0.4 0.3 0.0
O -1.045 -2.219 -0.047 -1.045 -2.219 -0.047 22.0 -4.0 12.3 0.0
C -0.766 -3.315 0.727 -0.766 -3.315 0.727 -11.8 6.1 -9.0 0.0
F 0.261 -4.003 0.255 0.261 -4.003 0.255 3.7 -2.2 0.4 0.0
F -0.520 -2.988 1.982 -0.520 -2.988 1.982 2.2 -0.3 3.5 0.0
F -1.839 -4.084 0.693 -1.839 -4.084 0.693 -1.4 -4.0 1.7 0.0
H -0.519 -0.563 -2.107 -0.519 -0.563 -2.107 1.3 -1.4 2.2 0.0
H -1.602 0.035 -0.862 -1.602 0.035 -0.862 1.6 -3.5 3.9 0.0
H 1.352 0.852 -1.108 1.352 0.852 -1.108 0.7 0.5 -0.4 0.0
H 0.030 1.814 -1.731 0.030 1.814 -1.731 0.9 0.8 0.4 0.0
H 0.824 3.338 1.667 0.824 3.338 1.667 0.1 0.0 -0.2 0.0

Sum of the work: 13.3 kcal/mol. Energy above the relaxed shape: 12.2 kcal/mol